# Reaction enthalpies from bond strengths (calculated, isolated molecules, 298.15 K, bond dissociation enthalpies in kcal/mol, from a machine-learned potential, ±0.6 kcal/mol)

O=CCOC(=O)Cc1ccco1 + N → NCC(=O)OCC=O + c1ccoc1
Broken: C-C in O=CCOC(=O)Cc1ccco1 106.9, N-H in N 107.2
Formed: C-N in NCC(=O)OCC=O 82.7, C-H in c1ccoc1 119.9
ΔH = 214.1 - 202.6 = 11.5 kcal/mol